# Calculated conformers (isolated molecules, atoms numbered as in the SMILES, hydrogens last, ±0.1 kcal/mol)

## CC(=O)N/C=C/C=C\S

conformer,shape,ΔE (kcal/mol)
1,C1-C2-N4-C5 -178°; C2-N4-C5-C6 180°; C5-C6-C7-C8 180°; C7-C8-S9-H18 179°,0.00
2,C1-C2-N4-C5 178°; C2-N4-C5-C6 -179°; C5-C6-C7-C8 -175°; C7-C8-S9-H18 20°,0.84
3,C1-C2-N4-C5 0°; C2-N4-C5-C6 180°; C5-C6-C7-C8 -180°; C7-C8-S9-H18 -179°,1.47
4,C1-C2-N4-C5 -177°; C2-N4-C5-C6 -1°; C5-C6-C7-C8 -180°; C7-C8-S9-H18 -1°,1.96
5,C1-C2-N4-C5 -177°; C2-N4-C5-C6 -1°; C5-C6-C7-C8 179°; C7-C8-S9-H18 -179°,2.28

18
CC(=O)N/C=C/C=C\S conformer 1, 0.00 kcal/mol
C 2.3254 -2.4935 1.5524
C 1.1008 -2.2114 0.7210
O 0.3905 -3.0902 0.2779
N 0.8294 -0.8794 0.5192
C -0.2805 -0.4425 -0.1913
C -0.5730 0.8514 -0.3965
C -1.7376 1.2679 -1.1435
C -2.0902 2.5424 -1.3769
S -1.1670 3.9161 -0.7853
H 2.0060 -2.7794 2.5534
H 2.9941 -1.6386 1.6274
H 2.8546 -3.3348 1.1154
H 1.4568 -0.1962 0.9043
H -0.8932 -1.2486 -0.5676
H 0.0806 1.6180 0.0073
H -2.3751 0.4898 -1.5445
H -2.9778 2.7743 -1.9446
H -1.9439 4.8548 -1.3281

18
CC(=O)N/C=C/C=C\S conformer 2, 0.84 kcal/mol
C 0.8259 -2.5477 -2.4573
C -0.0724 -1.4259 -2.0051
O -0.9919 -1.0101 -2.6785
N 0.2363 -0.8877 -0.7778
C -0.4734 0.1721 -0.2308
C -0.1827 0.7366 0.9527
C -0.9722 1.8182 1.4945
C -0.7186 2.5184 2.6134
S 0.6444 2.3727 3.7071
H 0.2097 -3.3266 -2.8968
H 1.4900 -2.1681 -3.2319
H 1.4260 -2.9662 -1.6522
H 1.0088 -1.2716 -0.2636
H -1.2919 0.5043 -0.8528
H 0.6495 0.3536 1.5326
H -1.8623 2.0914 0.9406
H -1.4092 3.2862 2.9314
H 1.4838 1.7503 2.8745

18
CC(=O)N/C=C/C=C\S conformer 3, 1.47 kcal/mol
C -1.5555 2.5177 -1.3088
C -2.2951 1.2368 -1.0244
O -3.4779 1.0930 -1.2606
N -1.5717 0.2053 -0.4743
C -0.2282 0.1998 -0.1354
C 0.4027 -0.8542 0.4097
C 1.8063 -0.8211 0.7492
C 2.4943 -1.8375 1.2948
S 1.7668 -3.3896 1.6792
H -2.2629 3.2197 -1.7347
H -0.7411 2.3493 -2.0124
H -1.1335 2.9351 -0.3955
H -2.1145 -0.6270 -0.3030
H 0.3054 1.1161 -0.3397
H -0.1566 -1.7629 0.6049
H 2.3463 0.0959 0.5472
H 3.5441 -1.7338 1.5209
H 2.8712 -3.9427 2.1831

18
CC(=O)N/C=C/C=C\S conformer 4, 1.96 kcal/mol
C 0.8860 2.1695 2.5284
C 0.3289 1.3515 1.3888
O -0.5363 1.7700 0.6454
N 0.9048 0.1145 1.2470
C 0.6451 -0.8314 0.2529
C -0.2348 -0.7290 -0.7585
C -0.3833 -1.8026 -1.7144
C -1.2182 -1.8262 -2.7682
S -2.3578 -0.6157 -3.3093
H 0.1123 2.8436 2.8807
H 1.2403 1.5538 3.3530
H 1.7189 2.7665 2.1583
H 1.6052 -0.1324 1.9213
H 1.2480 -1.7236 0.3604
H -0.8249 0.1683 -0.8430
H 0.2395 -2.6787 -1.5722
H -1.2335 -2.6934 -3.4138
H -2.1404 0.2954 -2.3567

## CC(=O)N/C=C\C=C\S

conformer,shape,ΔE (kcal/mol)
1,C1-C2-N4-C5 -178°; C2-N4-C5-C6 180°; C5-C6-C7-C8 179°; C7-C8-S9-H18 -1°,0.00
2,C1-C2-N4-C5 -179°; C2-N4-C5-C6 179°; C5-C6-C7-C8 180°; C7-C8-S9-H18 180°,0.07
3,C1-C2-N4-C5 0°; C2-N4-C5-C6 180°; C5-C6-C7-C8 -180°; C7-C8-S9-H18 0°,1.14
4,C1-C2-N4-C5 0°; C2-N4-C5-C6 -180°; C5-C6-C7-C8 179°; C7-C8-S9-H18 -179°,1.41
5,C1-C2-N4-C5 173°; C2-N4-C5-C6 -178°; C5-C6-C7-C8 -43°; C7-C8-S9-H18 -4°,1.67

18
CC(=O)N/C=C\C=C\S conformer 1, 0.00 kcal/mol
C -1.4644 -1.4191 -2.5996
C -0.5413 -0.2547 -2.3472
O -0.1538 0.4784 -3.2329
N -0.1900 -0.0667 -1.0314
C 0.6245 0.9845 -0.6237
C 0.9963 1.2235 0.6454
C 0.6150 0.4428 1.8028
C 1.0346 0.7305 3.0455
S 0.6436 -0.1233 4.5179
H -1.4698 -2.1416 -1.7861
H -1.1618 -1.9075 -3.5208
H -2.4747 -1.0365 -2.7359
H -0.5383 -0.7173 -0.3521
H 0.9429 1.6102 -1.4422
H 1.6369 2.0782 0.8130
H -0.0407 -0.4117 1.6692
H 1.6904 1.5747 3.2195
H -0.1491 -1.0445 3.9586

18
CC(=O)N/C=C\C=C\S conformer 2, 0.07 kcal/mol
C -0.2153 -2.8119 -1.9438
C -1.0379 -1.5811 -1.6622
O -2.1251 -1.3906 -2.1660
N -0.4760 -0.6984 -0.7708
C -1.1184 0.4709 -0.3793
C -0.6280 1.3603 0.5006
C 0.6366 1.2554 1.1950
C 1.0731 2.1837 2.0611
S 2.6050 2.0398 2.8982
H 0.8294 -2.6987 -1.6617
H -0.2855 -3.0400 -3.0029
H -0.6408 -3.6469 -1.3895
H 0.4302 -0.9150 -0.3997
H -2.0745 0.6063 -0.8592
H -1.2363 2.2299 0.7075
H 1.2662 0.3896 1.0162
H 0.4834 3.0645 2.2746
H 2.5142 3.1820 3.5820

18
CC(=O)N/C=C\C=C\S conformer 3, 1.14 kcal/mol
C -0.8458 3.0985 -0.6203
C -1.4717 1.7514 -0.8687
O -2.5471 1.6166 -1.4182
N -0.7730 0.6464 -0.4431
C 0.4573 0.6222 0.1997
C 1.0995 -0.4909 0.5984
C 0.6267 -1.8480 0.4305
C 1.3218 -2.9151 0.8572
S 0.8676 -4.5953 0.7261
H 0.1157 3.1805 -1.1255
H -0.6837 3.2612 0.4443
H -1.5223 3.8535 -1.0034
H -1.2478 -0.2208 -0.6340
H 0.8981 1.5900 0.3746
H 2.0528 -0.3534 1.0893
H -0.3276 -2.0170 -0.0571
H 2.2784 -2.7842 1.3481
H -0.2989 -4.3956 0.1021

18
CC(=O)N/C=C\C=C\S conformer 4, 1.41 kcal/mol
C -1.9710 0.1396 -2.7052
C -0.4864 -0.0326 -2.5186
O 0.2826 -0.1587 -3.4507
N -0.0123 -0.0442 -1.2280
C -0.7494 0.0921 -0.0599
C -0.2394 0.0743 1.1850
C 1.1553 -0.0938 1.5284
C 1.5940 -0.0876 2.7975
S 3.2836 -0.2872 3.2116
H -2.3102 1.0845 -2.2828
H -2.5204 -0.6654 -2.2188
H -2.1735 0.1253 -3.7698
H 0.9865 -0.1606 -1.1726
H -1.8094 0.2221 -0.2049
H -0.9402 0.1974 1.9991
H 1.8819 -0.2311 0.7345
H 0.9055 0.0463 3.6205
H 3.1228 -0.2205 4.5345

## CC(=O)N/C=C/C=C/[SiH3]

conformer,shape,ΔE (kcal/mol)
1,C1-C2-N4-C5 -178°; C2-N4-C5-C6 180°; C5-C6-C7-C8 -180°,0.00
2,C1-C2-N4-C5 0°; C2-N4-C5-C6 -180°; C5-C6-C7-C8 -180°,1.31
3,C1-C2-N4-C5 177°; C2-N4-C5-C6 1°; C5-C6-C7-C8 -179°,1.92
4,C1-C2-N4-C5 177°; C2-N4-C5-C6 176°; C5-C6-C7-C8 -28°,3.21

## CC(=O)N/C=C\C=C/[SiH3]

conformer,shape,ΔE (kcal/mol)
1,C1-C2-N4-C5 178°; C2-N4-C5-C6 -179°; C5-C6-C7-C8 179°,0.00
2,C1-C2-N4-C5 177°; C2-N4-C5-C6 179°; C5-C6-C7-C8 -48°,0.73
3,C1-C2-N4-C5 0°; C2-N4-C5-C6 180°; C5-C6-C7-C8 178°,1.22
4,C1-C2-N4-C5 -5°; C2-N4-C5-C6 177°; C5-C6-C7-C8 -49°,2.72

## CC(=O)N/C=C\C=C\[SiH3]

conformer,shape,ΔE (kcal/mol)
1,C1-C2-N4-C5 178°; C2-N4-C5-C6 -179°; C5-C6-C7-C8 -180°,0.00
2,C1-C2-N4-C5 0°; C2-N4-C5-C6 -180°; C5-C6-C7-C8 -180°,1.36
3,C1-C2-N4-C5 174°; C2-N4-C5-C6 -177°; C5-C6-C7-C8 -37°,1.77
4,C1-C2-N4-C5 178°; C2-N4-C5-C6 -177°; C5-C6-C7-C8 -37°,1.81
5,C1-C2-N4-C5 -4°; C2-N4-C5-C6 -179°; C5-C6-C7-C8 -36°,3.39

## CC(=O)N/C=C/C=C/c1ccc(F)cc1

conformer,shape,ΔE (kcal/mol)
1,C1-C2-N4-C5 180°; C2-N4-C5-C6 180°; C5-C6-C7-C8 180°; C7-C8-C9-C10 1°,0.00
2,C1-C2-N4-C5 0°; C2-N4-C5-C6 -180°; C5-C6-C7-C8 179°; C7-C8-C9-C10 178°,1.38
3,C1-C2-N4-C5 177°; C2-N4-C5-C6 2°; C5-C6-C7-C8 179°; C7-C8-C9-C10 -9°,1.81
4,C1-C2-N4-C5 179°; C2-N4-C5-C6 178°; C5-C6-C7-C8 -29°; C7-C8-C9-C10 -14°,3.15
5,C1-C2-N4-C5 1°; C2-N4-C5-C6 173°; C5-C6-C7-C8 -32°; C7-C8-C9-C10 -17°,4.39